# Calculated bond dissociation enthalpy by substituent (isolated molecules, 298.15 K, from a machine-learned potential, ±1.9 kJ/mol)

substituent: molecule, product, bond dissociation enthalpy (kJ/mol)
- propynyl: CC#CCSCCCl, [CH2]C#CC + [S]CCCl, 259
- H: CSCCCl, [CH3] + [S]CCCl, 308
- methoxy: COCSCCCl, [CH2]OC + [S]CCCl, 303
- formyl: O=CCSCCCl, [CH2]C=O + [S]CCCl, 279
- trimethylsilyl: C[Si](C)(C)CSCCCl, [CH2][Si](C)(C)C + [S]CCCl, 305
- methylsulfinyl: CS(=O)CSCCCl, [CH2]S(C)=O + [S]CCCl, 311
- 4-cyanophenyl: N#Cc1ccc(CSCCCl)cc1, [CH2]c1ccc(C#N)cc1 + [S]CCCl, 258
- 2-furyl: ClCCSCc1ccco1, [S]CCCl + [CH2]c1ccco1, 248
- bromo: ClCCSCBr, [S]CCCl + [CH2]Br, 303